Computed conformers (gas phase, atoms numbered as in the SMILES, hydrogens last, ±0.004 eV):

C=CCC(=N)Cc1ccc([N+](=O)[O-])cc1:

conformer,shape,ΔE (eV)
1,C1-C2-C3-C4 110°; C2-C3-C4-N5 -16°; C3-C4-C6-C7 -76°; C4-C6-C7-C8 112°; C9-C10-N11-O12 -179°,0.000
2,C1-C2-C3-C4 110°; C2-C3-C4-N5 -16°; C3-C4-C6-C7 -74°; C4-C6-C7-C8 120°; C9-C10-N11-O12 1°,0.000
3,C1-C2-C3-C4 -119°; C2-C3-C4-N5 -120°; C3-C4-C6-C7 64°; C4-C6-C7-C8 61°; C9-C10-N11-O12 180°,0.017
4,C1-C2-C3-C4 -120°; C2-C3-C4-N5 -119°; C3-C4-C6-C7 67°; C4-C6-C7-C8 66°; C9-C10-N11-O12 3°,0.017
5,C1-C2-C3-C4 -14°; C2-C3-C4-N5 103°; C3-C4-C6-C7 -76°; C4-C6-C7-C8 -63°; C9-C10-N11-O12 179°,0.045

O/N=C(/F)c1cn[nH]c1:

conformer,shape,ΔE (eV)
1,H10-O1-N2-C3 180°; N2-C3-C5-C6 179°,0.000
2,H10-O1-N2-C3 179°; N2-C3-C5-C6 0°,0.024

O/N=C(\F)c1cn[nH]c1:

conformer,shape,ΔE (eV)
1,H10-O1-N2-C3 180°; N2-C3-C5-C6 0°,0.000
2,H10-O1-N2-C3 180°; N2-C3-C5-C6 179°,0.017
3,H10-O1-N2-C3 0°; N2-C3-C5-C6 0°,0.094

CC[C@@]12CCC[C@@H]1[C@H](Br)NCC2:

conformer,shape,ΔE (eV)
1,C1-C2-C3-C4 57°,0.000
2,C1-C2-C3-C4 61°; C2 on C3 axial; C4 on C3 equatorial; C6 on C7 axial; Br9 on C8 equatorial,0.020
3,C1-C2-C3-C4 -69°; C2 on C3 axial; C4 on C3 equatorial; C6 on C7 axial; Br9 on C8 equatorial,0.046
4,C1-C2-C3-C4 -59°,0.050
5,C1-C2-C3-C4 175°; C2 on C3 axial; C4 on C3 equatorial; C6 on C7 axial; Br9 on C8 equatorial,0.143